Relaxed molecules, calculated positions (Å). Atoms in no particular order

atom x y z
H1 0.906 -1.953 -1.567
H2 -2.306 -3.601 1.080
C3 -0.810 -2.014 -0.362
N4 -0.438 -3.122 0.134
C5 0.524 2.452 -0.876
H6 -3.460 -0.270 -0.691
H7 -0.874 -3.579 2.108
H8 0.191 3.373 -1.337
H9 2.425 1.319 1.673
H10 -0.553 1.210 -2.258
C11 1.774 1.301 0.808
H12 -0.497 -1.150 -2.289
H13 -1.089 -4.896 0.961
H14 1.685 -0.840 0.750
C15 1.819 3.819 0.803
O16 -2.524 -1.227 1.151
C17 0.105 1.230 -1.399
H18 1.347 4.655 0.290
H19 2.899 3.931 0.707
C20 -1.242 -3.831 1.113
C21 1.362 2.506 0.233
C22 -2.082 -1.297 0.035
H23 1.576 3.890 1.863
O24 -2.676 -0.722 -1.029
C25 0.520 0.033 -0.827
C26 0.060 -1.301 -1.364
C27 1.359 0.084 0.288

Bonds of each atom but hydrogen, with their lengths:
C3: N4 1.270, C22 1.513, C26 1.506
N4: C3 1.270, C20 1.452
C5: H8 1.082, C17 1.394, C21 1.391
C11: H9 1.083, C21 1.397, C27 1.387
C15: H18 1.089, H19 1.090, C21 1.503, H23 1.090
O16: C22 1.202
C17: C5 1.394, H10 1.082, C25 1.390
C20: H2 1.089, N4 1.452, H7 1.090, H13 1.087
C21: C5 1.391, C11 1.397, C15 1.503
C22: C3 1.513, O16 1.202, O24 1.347
O24: H6 0.966, C22 1.347
C25: C17 1.390, C26 1.510, C27 1.396
C26: H1 1.087, C3 1.506, H12 1.090, C25 1.510
C27: C11 1.387, H14 1.083, C25 1.396

Double bonds: C3=N4, O16=C22
Aromatic bonds: C5:C17, C5:C21, C11:C21, C11:C27, C17:C25, C25:C27

SMILES: C/N=C(/Cc1ccc(C)cc1)C(=O)O

Atoms in the order of the SMILES: C20, N4, C3, C26, C25, C17, C5, C21, C15, C11, C27, C22, O16, O24

atom x y z
N1 2.714 -1.991 -0.007
C2 -2.828 2.884 -0.509
O3 2.816 -0.972 -0.680
C4 -0.551 -0.045 0.283
H5 -0.541 -2.840 0.309
H6 0.443 -1.507 2.448
H7 2.103 -0.955 2.334
H8 0.437 0.880 1.964
H9 0.547 -3.063 -1.047
C10 1.193 -1.117 1.755
C11 -2.370 1.687 0.028
C12 1.426 -2.226 0.733
H13 -0.292 3.869 -2.261
H14 1.467 0.656 0.559
H15 -1.333 -0.481 0.915
N16 -2.104 3.661 -1.316
H17 -3.012 1.106 0.678
C18 0.269 -2.368 -0.252
C19 -0.872 3.232 -1.606
H20 -3.826 3.237 -0.279
C21 -0.229 -1.047 -0.828
C22 -0.326 2.051 -1.121
O23 3.587 -2.836 0.108
H24 0.681 1.773 -1.404
H25 -1.124 -1.233 -1.425
H26 0.521 -0.622 -1.493
H27 1.608 -3.170 1.238
C28 0.685 0.190 1.156
C29 -1.087 1.245 -0.276

Bonds of each atom but hydrogen, with their lengths:
N1: O3 1.225, C12 1.504, O23 1.220
C2: C11 1.390, N16 1.334, H20 1.083
O3: N1 1.225
C4: H15 1.096, C21 1.530, C28 1.531, C29 1.505
C10: H6 1.093, H7 1.091, C12 1.526, C28 1.525
C11: C2 1.390, H17 1.083, C29 1.391
C12: N1 1.504, C10 1.526, C18 1.526, H27 1.086
N16: C2 1.334, C19 1.336
C18: H5 1.093, H9 1.092, C12 1.526, C21 1.525
C19: H13 1.082, N16 1.336, C22 1.389
C21: C4 1.530, C18 1.525, H25 1.092, H26 1.089
C22: C19 1.389, H24 1.082, C29 1.394
O23: N1 1.220
C28: C4 1.531, H8 1.091, C10 1.525, H14 1.089
C29: C4 1.505, C11 1.391, C22 1.394

Double bond: N1=O3
Aromatic bonds: C2:C11, C2:N16, C11:C29, N16:C19, C19:C22, C22:C29

SMILES: O=[N+]([O-])[C@@H]1CC[C@H](c2ccncc2)CC1

Atoms in the order of the SMILES: O3, N1, O23, C12, C18, C21, C4, C29, C22, C19, N16, C2, C11, C28, C10

atom x y z
O1 -0.843 2.297 0.449
H2 0.024 1.038 2.775
C3 0.795 1.684 2.367
C4 -0.139 -1.711 -1.186
H5 -2.190 -2.288 -1.268
H6 0.730 2.680 2.798
H7 -1.571 -1.602 -2.760
H8 -1.269 0.154 -0.668
H9 1.788 1.272 2.522
C10 -1.322 -2.262 -1.928
O11 1.590 2.685 0.109
O12 0.901 -2.320 -1.058
C13 0.708 0.265 0.009
C14 -0.310 -0.345 -0.594
H15 -1.101 -3.258 -2.295
S16 0.519 1.896 0.638
H17 1.690 -0.185 0.090

Bonds of each atom but hydrogen, with their lengths:
O1: S16 1.432
C3: H2 1.085, H6 1.087, H9 1.086, S16 1.764
C4: C10 1.501, O12 1.212, C14 1.499
C10: C4 1.501, H5 1.091, H7 1.091, H15 1.084
O11: S16 1.432
O12: C4 1.212
C13: C14 1.331, S16 1.758, H17 1.083
C14: C4 1.499, H8 1.084, C13 1.331
S16: O1 1.432, C3 1.764, O11 1.432, C13 1.758

Double bonds: O1=S16, C4=O12, O11=S16, C13=C14

SMILES: CC(=O)/C=C/S(C)(=O)=O

Atoms in the order of the SMILES: C10, C4, O12, C14, C13, S16, C3, O1, O11